**Enthalpies of homolysis of CCC1CCCC(N)O1, computed (gas phase, 298.15 K, ±0.5 kcal/mol)**

| bond | radicals formed | enthalpy of homolysis (kcal/mol) |
| --- | --- | --- |
| N-H | CCC1CCCC([NH])O1 + hydrogen atom ([H]) | 102.5 |
| C-H | [CH2]CC1CCCC(N)O1 + hydrogen atom ([H]) | 101.5 |
| C-H | CCC1CC[CH]C(N)O1 + hydrogen atom ([H]) | 100.8 |
| C-H | CCC1[CH]CCC(N)O1 + hydrogen atom ([H]) | 100.6 |
| C-H | C[CH]C1CCCC(N)O1 + hydrogen atom ([H]) | 100.0 |
| C-H | CCC1C[CH]CC(N)O1 + hydrogen atom ([H]) | 98.8 |
| C-H | CC[C]1CCCC(N)O1 + hydrogen atom ([H]) | 95.1 |
| C-H | CCC1CCC[C](N)O1 + hydrogen atom ([H]) | 94.7 |
| C-C | methyl radical ([CH3]) + [CH2]C1CCCC(N)O1 | 90.8 |
| C-N | CCC1CCC[CH]O1 + amino radical ([NH2]) | 90.2 |
| C-C | ethyl radical ([CH2]C) + NC1CCC[CH]O1 | 87.6 |